Calculated reaction energies (gas phase, 298.15 K, ±0.7 kcal/mol)

reaction: type | reaction enthalpy (kcal/mol) | ΔG (kcal/mol)
N#Cc1ccc(C(=O)CCC=O)cc1 + CO (methanol) = COC(O)(CCC=O)c1ccc(C#N)cc1: addition of methanol to the carbonyl group | -9.7 | 3.9
N#Cc1ccc(C(=O)CCC=O)cc1 + OO (hydrogen peroxide) = N#Cc1ccc(C(=O)CCC(=O)O)cc1 + O (water): oxidation of the C(=O)-H group with hydrogen peroxide | -88.6 | -87.0
N#Cc1ccc(C(=O)CCC=O)cc1 + CN (methylamine) = CN=C(CCC=O)c1ccc(C#N)cc1 + O (water): imine formation with methylamine | -0.6 | 0.7
N#Cc1ccc(C(=O)CCC=O)cc1 + ClCl (chlorine) = N#Cc1ccc(C(=O)CCC=O)cc1Cl + Cl (hydrogen chloride): chlorination of the aromatic ring | -26.9 | -26.2
C#CCCOC=CSC + [H][H] (hydrogen) = C#CCCOCCSC: hydrogenation of the C=C bond | -26.0 | -17.2
C#CCCOC=CSC + O (water) = C#CCCOCC(O)SC: addition of water to the C=C bond | -8.9 | 2.0
C#CCCOC=CSC + Cl (hydrogen chloride) = C#CCCOCC(Cl)SC: addition of hydrogen chloride to the C=C bond | -10.3 | 0.0
C#CCCOC=CSC + ClCl (chlorine) = C#CC(Cl)COC=CSC + Cl (hydrogen chloride): chlorination of a saturated carbon | -25.8 | -25.2
C1CCNSCC1 + ClCl (chlorine) = ClC1CCCSNC1 + Cl (hydrogen chloride): chlorination of a saturated carbon | -31.5 | -31.3
C1CCNSCC1 + ClCl (chlorine) = ClC1CCCCNS1 + Cl (hydrogen chloride): chlorination of a saturated carbon | -30.6 | -30.3
C=CC1CCC(F)C1 + ClCl (chlorine) = C=CC1CCC(F)C1Cl + Cl (hydrogen chloride): chlorination of a saturated carbon | -29.3 | -28.2
C=CC1CCC(F)C1 + O (water) = OCCC1CCC(F)C1: addition of water to the C=C bond | -8.0 | 3.5
C=CC1CCC(F)C1 + Br (hydrogen bromide) = FC1CCC(CCBr)C1: addition of hydrogen bromide to the C=C bond | -17.1 | -5.7
C=CC1CCC(F)C1 + Cl (hydrogen chloride) = CC(Cl)C1CCC(F)C1: addition of hydrogen chloride to the C=C bond | -18.0 | -6.7
CC(=O)N(C)CC(F)(F)F + O (water) = CC(=O)O (acetic acid) + CNCC(F)(F)F: hydrolysis of the C(=O)-N bond | 4.2 | 2.3
CC(=O)N(C)CC(F)(F)F + C (methane) = CC (ethane) + CN(C=O)CC(F)(F)F: exchange of groups with methane | 7.0 | 6.2
CC(=O)N(C)CC(F)(F)F + ClCl (chlorine) = CN(CC(F)(F)F)C(=O)CCl + Cl (hydrogen chloride): chlorination of a saturated carbon | -24.2 | -23.7
CC(=O)N(C)CC(F)(F)F + ClCl (chlorine) = CC(=O)N(C)C(Cl)C(F)(F)F + Cl (hydrogen chloride): chlorination of a saturated carbon | -26.3 | -25.3
NC(=O)COC(=O)Cc1ccccc1 + ClCl (chlorine) = NC(=O)COC(=O)C(Cl)c1ccccc1 + Cl (hydrogen chloride): chlorination of a saturated carbon | -24.7 | -24.0
NC(=O)COC(=O)Cc1ccccc1 + O[N+](=O)[O-] (nitric acid) = NC(=O)COC(=O)Cc1ccc([N+](=O)[O-])cc1 + O (water): nitration of the aromatic ring with nitric acid | -29.1 | -27.6
NC(=O)COC(=O)Cc1ccccc1 + C (methane) = CCOC(=O)Cc1ccccc1 + NC=O (formamide): exchange of groups with methane | 8.0 | 5.3
NC(=O)COC(=O)Cc1ccccc1 + C (methane) = CC(=O)OCC(N)=O + Cc1ccccc1 (toluene): exchange of groups with methane | 3.1 | -1.2
COCC(=O)N(C)CCc1ccccc1 + C (methane) = CCN(C)C(=O)COC + Cc1ccccc1 (toluene): exchange of groups with methane | 4.3 | 0.5
COCC(=O)N(C)CCc1ccccc1 + O[N+](=O)[O-] (nitric acid) = COCC(=O)N(C)CCc1ccc([N+](=O)[O-])cc1 + O (water): nitration of the aromatic ring with nitric acid | -31.4 | -29.2
COCC(=O)N(C)CCc1ccccc1 + ClCl (chlorine) = CN(CCc1ccccc1)C(=O)COCCl + Cl (hydrogen chloride): chlorination of a saturated carbon | -32.8 | -31.1
COCC(=O)N(C)CCc1ccccc1 + ClCl (chlorine) = COCC(=O)N(C)CCc1ccccc1Cl + Cl (hydrogen chloride): chlorination of the aromatic ring | -29.7 | -29.3
CSc1ccc(C(=O)O)cc1 + OO (hydrogen peroxide) = CS(=O)c1ccc(C(=O)O)cc1 + O (water): oxidation of the sulfur atom with hydrogen peroxide | -49.4 | -48.1
CSc1ccc(C(=O)O)cc1 + O[N+](=O)[O-] (nitric acid) = CSc1ccc(C(=O)O)cc1[N+](=O)[O-] + O (water): nitration of the aromatic ring with nitric acid | -22.9 | -21.7
CSc1ccc(C(=O)O)cc1 = CSc1ccccc1 (methylthiobenzene) + O=C=O (carbon dioxide): loss of carbon dioxide | -2.3 | -13.4
CSc1ccc(C(=O)O)cc1 + C (methane) = CSc1ccc(C)cc1 + O=CO (formic acid): exchange of groups with methane | 11.6 | 8.4